# Computed conformers (gas phase, atoms numbered as in the SMILES, hydrogens last, from a machine-learned potential, ±0.4 kJ/mol)

## OCCCS[C@H]1C[C@@H](Cl)N(B(O)O)S1

conformer: shape, energy above the lowest (kJ/mol)
1: H15-O1-C2-C3 -180°; O1-C2-C3-C4 62°; C2-C3-C4-S5 -174°; C3-C4-S5-C6 -63°; C4-S5-C6-C7 180°, 0.00
2: H15-O1-C2-C3 62°; O1-C2-C3-C4 62°; C2-C3-C4-S5 -175°; C3-C4-S5-C6 85°; C4-S5-C6-C7 169°, 17.13
3: H15-O1-C2-C3 -68°; O1-C2-C3-C4 -62°; C2-C3-C4-S5 173°; C3-C4-S5-C6 68°; C4-S5-C6-C7 158°, 17.85
4: H15-O1-C2-C3 -177°; O1-C2-C3-C4 59°; C2-C3-C4-S5 -90°; C3-C4-S5-C6 -86°; C4-S5-C6-C7 169°, 20.64
5: H15-O1-C2-C3 159°; O1-C2-C3-C4 -64°; C2-C3-C4-S5 -71°; C3-C4-S5-C6 170°; C4-S5-C6-C7 174°, 22.04

## COc1ccc([C@](N)(O)CN)cc1

1: C1-O2-C3-C4 -2°; C5-C6-C7-N8 129°; C6-C7-N8-H19 -54°; C6-C7-O9-H21 -88°; C6-C7-C10-N11 70°; hydrogen bond O9-H···N11 2.09 Å, 0.00
2: C1-O2-C3-C4 -180°; C5-C6-C7-N8 -42°; C6-C7-N8-H19 -58°; C6-C7-O9-H21 -161°; C6-C7-C10-N11 176°; hydrogen bond O9-H···N11 2.21 Å, 2.58
3: C1-O2-C3-C4 179°; C5-C6-C7-N8 -56°; C6-C7-N8-H19 44°; C6-C7-O9-H21 -157°; C6-C7-C10-N11 170°; hydrogen bond O9-H···N11 2.07 Å, 7.31
4: C1-O2-C3-C4 0°; C5-C6-C7-N8 -34°; C6-C7-N8-H19 -56°; C6-C7-O9-H21 54°; C6-C7-C10-N11 63°, 8.82
5: C1-O2-C3-C4 -1°; C5-C6-C7-N8 145°; C6-C7-N8-H19 84°; C6-C7-O9-H21 157°; C6-C7-C10-N11 -65°, 9.99